Computed deprotonation enthalpy by substituent (gas phase, 298.15 K, machine-learned potential, ±0.6 kcal/mol):

substituent: molecule; product; deprotonation enthalpy (kcal/mol)
- methylsulfonyl: COC(=O)C(N)C(=O)OCS(C)(=O)=O; COC(=O)C(N)C(=O)O[CH-]S(C)(=O)=O; 356.3
- formyl: COC(=O)C(N)C(=O)OCC=O; COC(=O)C(N)C(=O)O[CH-]C=O; 350.3
- carboxy: COC(=O)C(N)C(=O)OCC(=O)O; COC(=O)C(N)C(=O)O[CH-]C(=O)O; 357.2
- methoxycarbonyl: COC(=O)COC(=O)C(N)C(=O)OC; COC(=O)[CH-]OC(=O)C(N)C(=O)OC; 360.4
- acetyl: COC(=O)C(N)C(=O)OCC(C)=O; COC(=O)C(N)C(=O)O[CH-]C(C)=O; 353.5
- cyano: COC(=O)C(N)C(=O)OCC#N; COC(=O)C(N)C(=O)O[CH-]C#N; 358.7
- carbamoyl: COC(=O)C(N)C(=O)OCC(N)=O; COC(=O)C(N)C(=O)O[CH-]C(N)=O; 366.7
- nitro: COC(=O)C(N)C(=O)OC[N+](=O)[O-]; COC(=O)C(N)C(=O)O[CH-][N+](=O)[O-]; 346.2